**Calculated bonds broken and formed (isolated molecules, 298.15 K, bond dissociation enthalpies in kcal/mol, ±0.6 kcal/mol)**

COC(=O)C1CC(C#N)C(=O)O1 + O -> COO + N#CC1CC(C=O)OC1=O
Broken: O-C in COC(=O)C1CC(C#N)C(=O)O1 102.5, O-H in O 118.6
Formed: O-O in COO 44.1, C-H in N#CC1CC(C=O)OC1=O 91.2
ΔH = 221.1 - 135.3 = 85.8 kcal/mol